Distorted molecules: calculated positions (Å) and forces (kJ/mol/Å, ±0.9); atoms in the order of the SMILES, hydrogens last

**C=C(S)CO/C=C/C#CC**

Energy above the relaxed shape: 773.6 kJ/mol

atom  x (Å)   y (Å)   z (Å)   Fx (kJ/mol/Å)  Fy (kJ/mol/Å)  Fz (kJ/mol/Å)
C1    -2.903  2.499   -1.948  30.2           -190.8         -287.2
C2    -2.055  1.525   -2.247  302.0          -47.6          519.1
S3    -1.722  0.985   -3.710  142.5          -442.0         -470.5
C4    -0.791  1.036   -1.201  -2077.3        -803.9         672.6
O5    -0.803  -0.375  -1.132  -414.6         370.5          -679.5
C6    -0.125  -0.892  -0.275  592.5          625.2          700.4
C7    0.550   -0.114  0.670   151.4          -1044.6        143.1
C8    1.503   -1.030  1.675   53.4           121.3          -47.8
C9    2.411   -1.551  2.381   -618.0         449.6          -604.8
C10   3.109   -2.175  3.319   -47.3          -148.2         714.9
H11   -2.941  2.840   -1.008  -44.2          159.6          290.8
H12   -3.533  2.723   -2.781  -72.3          78.8           15.2
H13   -1.214  -0.487  -3.417  -109.5         309.1          -35.4
H14   -1.362  1.503   -0.190  207.4          -145.4         -192.1
H15   -0.173  1.537   -1.432  1514.4         995.0          -516.5
H16   -0.208  -1.801  -0.051  -67.3          -733.7         78.1
H17   0.687   0.830   0.651   96.3           596.0          4.3
H18   2.666   -3.126  3.531   49.1           -132.6         -62.5
H19   4.151   -2.154  3.227   134.5          -16.4          28.6
H20   2.671   -1.821  4.483   176.8          0.1            -270.9

**CP(C)c1cccc(CCN)c1**

Energy above the relaxed shape: 36.6 kJ/mol

atom  x (Å)   y (Å)   z (Å)   Fx (kJ/mol/Å)  Fy (kJ/mol/Å)  Fz (kJ/mol/Å)
C1    -1.803  -2.717  1.235   1.3            4.5            -3.1
P2    -2.264  -0.966  1.557   -9.6           7.4            -5.1
C3    -1.047  -0.590  2.884   0.6            -1.0           -2.0
C4    -1.460  -0.143  0.131   174.8          -114.6         63.9
C5    -2.118  0.721   -0.663  -618.6         95.2           164.2
C6    -1.658  1.388   -1.731  159.8          66.3           -158.9
C7    -0.329  1.166   -2.063  26.5           14.6           -31.7
C8    0.457   0.289   -1.311  1.2            1.5            -1.8
C9    1.914   0.099   -1.636  -2.2           0.4            -1.6
C10   2.772   1.220   -1.057  2.8            -1.2           0.7
N11   2.688   1.217   0.401   -0.3           -2.5           -1.5
C12   -0.123  -0.356  -0.222  30.9           -24.9          19.2
H13   -2.322  -3.067  0.344   -0.7           -1.0           -0.8
H14   -2.128  -3.325  2.078   -0.3           0.2            1.7
H15   -0.730  -2.850  1.096   0.8            -0.2           0.2
H16   -1.080  0.474   3.112   0.0            1.4            0.9
H17   -1.330  -1.138  3.783   -0.3           0.7            -2.0
H18   -0.028  -0.864  2.610   0.1            0.0            -0.1
H19   -3.258  0.908   -0.376  228.5          -37.0          -57.9
H20   -2.258  2.065   -2.325  -8.8           -9.8           16.9
H21   0.107   1.671   -2.916  6.4            -0.6           -2.0
H22   2.262   -0.851  -1.232  0.5            0.0            0.5
H23   2.048   0.076   -2.719  0.5            -0.3           0.7
H24   2.463   2.170   -1.509  -0.4           0.8            -0.4
H25   3.813   1.050   -1.335  -0.8           0.6            0.3
H26   1.741   1.430   0.689   -0.9           0.5            0.7
H27   3.280   1.937   0.789   1.3            1.5            0.8
H28   0.492   -1.032  0.361   6.9            -2.2           -1.4

**CN(C)[C@@H]1C=C(C2CC2)C1**

Energy above the relaxed shape: 849.6 kJ/mol

atom  x (Å)   y (Å)   z (Å)   Fx (kJ/mol/Å)  Fy (kJ/mol/Å)  Fz (kJ/mol/Å)
C1    -2.860  1.070   -0.593  -14.9          808.5          117.1
N2    -1.731  0.608   -0.935  734.3          -297.3         -934.0
C3    -1.319  1.320   -2.568  206.8          -741.6         390.6
C4    -0.506  0.698   -0.262  -953.8         938.6          218.1
C5    0.572   0.028   -0.487  761.8          -175.7         -853.4
C6    0.479   -0.704  0.514   343.2          -571.8         703.7
C7    1.478   -1.752  1.216   620.0          1249.6         -864.7
C8    2.944   -1.995  0.630   -388.3         376.6          213.5
C9    2.633   -1.140  2.008   108.1          -374.1         -201.0
C10   -0.726  0.059   1.009   -77.6          -585.1         466.3
H11   -2.650  2.399   -0.466  -84.8          -187.5         15.7
H12   -3.045  0.859   0.346   -200.6         -141.0         435.5
H13   -3.547  1.135   -1.312  -296.4         -64.3          -222.0
H14   -0.417  0.772   -2.919  -106.8         38.6           4.8
H15   -2.200  1.168   -2.976  -357.7         -136.3         -260.7
H16   -1.221  2.260   -2.479  125.3          669.5          129.2
H17   -0.325  1.815   -0.067  -3.9           -42.0          -19.1
H18   1.185   0.141   -1.369  52.3           -41.3          12.0
H19   1.155   -2.376  1.714   -610.7         -1095.9        769.0
H20   3.137   -1.407  -0.239  28.4           9.1            -31.6
H21   3.319   -2.929  0.742   108.1          -240.4         19.5
H22   3.113   -1.699  2.818   -84.2          18.5           5.0
H23   2.973   -0.182  1.946   21.4           248.7          -26.9
H24   -0.600  0.507   1.974   17.9           80.7           22.4
H25   -1.480  -0.859  1.234   52.4           255.9          -108.6

**C=CC(=N)CCCl**

Energy above the relaxed shape: 26.8 kJ/mol

atom  x (Å)   y (Å)   z (Å)   Fx (kJ/mol/Å)  Fy (kJ/mol/Å)  Fz (kJ/mol/Å)
C1    -1.300  -0.546  -1.936  1.6            -0.6           2.0
C2    -0.478  -1.235  -1.141  -9.0           12.4           1.2
C3    0.231   -0.678  0.023   80.1           -45.9          -17.0
N4    1.016   -1.374  0.758   9.5            -28.4          -1.9
C5    0.131   0.757   0.344   -445.8         68.7           59.3
C6    0.821   1.199   1.574   105.4          7.8            34.1
Cl7   0.521   2.929   1.919   -5.2           -11.2          -10.9
H8    -1.788  -1.022  -2.774  0.3            -0.1           -1.7
H9    -1.509  0.501   -1.773  -0.5           0.5            1.3
H10   -0.293  -2.285  -1.339  0.8            -1.3           3.4
H11   1.062   -2.333  0.416   -9.3           -7.1           9.2
H12   0.307   1.388   -0.497  53.3           37.0           -61.8
H13   -1.037  0.959   0.534   207.7          -37.8          -40.0
H14   0.537   0.641   2.458   -7.0           -4.0           -7.8
H15   1.887   1.084   1.417   18.1           10.0           30.7

**CC(=O)[C@@H](C)C(=O)O**

Energy above the relaxed shape: 157.4 kJ/mol

atom  x (Å)   y (Å)   z (Å)   Fx (kJ/mol/Å)  Fy (kJ/mol/Å)  Fz (kJ/mol/Å)
C1    -0.900  -0.310  1.891   -269.0         -17.5          347.3
C2    -0.612  -0.598  0.568   11.7           -456.0         -614.5
O3    -0.851  -1.755  -0.003  71.6           393.8          231.8
C4    0.063   0.451   -0.279  79.7           241.3          180.2
C5    1.644   0.251   -0.303  -304.1         -169.6         410.8
C6    -0.333  0.602   -1.644  -128.1         96.3           -796.2
O7    -0.304  1.629   -2.392  18.2           -225.8         374.5
O8    -0.642  -0.543  -2.386  34.2           -86.3          388.8
H9    -0.059  0.113   2.358   110.8          73.6           64.7
H10   -1.732  0.474   1.969   98.2           -108.9         -12.2
H11   -1.159  -1.248  2.448   -6.7           95.7           -48.2
H12   -0.172  1.495   0.142   61.7           -143.0         -14.7
H13   1.831   0.164   0.805   59.3           26.6           -106.7
H14   2.092   1.056   -0.712  142.3          237.9          -130.0
H15   1.895   -0.681  -0.719  26.3           -96.6          -82.9
H16   -0.681  -1.289  -1.637  -6.0           138.8          -192.5

**C/N=C(/Cc1ccc(OC)cc1)OC**

Energy above the relaxed shape: 46.6 kJ/mol

atom  x (Å)   y (Å)   z (Å)   Fx (kJ/mol/Å)  Fy (kJ/mol/Å)  Fz (kJ/mol/Å)
C1    -0.544  -1.018  4.055   80.9           -75.6          13.3
N2    0.108   -1.535  2.842   39.1           85.4           -18.6
C3    0.789   -0.679  2.170   -62.6          -106.3         45.8
C4    1.460   -1.114  0.904   11.3           202.6          -119.4
C5    0.719   -0.584  -0.370  -68.5          -35.7          132.7
C6    1.413   -0.098  -1.483  266.8          -68.3          158.7
C7    0.818   0.347   -2.598  -331.5         -49.1          -24.9
C8    -0.614  0.266   -2.632  117.3          113.0          -29.7
O9    -1.145  0.781   -3.780  -111.4         -34.7          -5.5
C10   -2.589  0.766   -3.880  57.5           -25.7          111.4
C11   -1.334  -0.133  -1.518  23.4           -16.7          -72.2
C12   -0.694  -0.593  -0.387  260.6          53.3           -118.2
O13   0.860   0.615   2.572   -51.7          -47.1          7.1
C14   1.696   1.480   1.882   194.2          112.1          21.1
H15   0.197   -0.607  4.751   -8.8           8.6            -16.8
H16   -1.001  -1.871  4.565   -22.5          33.5           -20.3
H17   -1.245  -0.238  3.812   -41.5          17.5           4.2
H18   1.474   -2.162  0.870   -5.3           -136.4         16.8
H19   2.506   -0.761  0.877   -38.3          -11.4          -2.4
H20   2.535   -0.103  -1.443  -109.7         3.8            5.3
H21   1.286   0.677   -3.473  81.9           44.9           -87.0
H22   -3.023  1.408   -3.084  16.6           -34.7          -48.7
H23   -2.839  1.142   -4.848  0.5            28.2           -45.4
H24   -2.982  -0.260  -3.782  18.8           34.4           2.8
H25   -2.384  -0.169  -1.540  -107.8         8.4            -11.1
H26   -1.248  -0.938  0.420   -76.0          -54.4          135.1
H27   1.552   2.477   2.289   -23.5          -4.1           16.8
H28   1.540   1.566   0.818   -31.4          -38.2          -33.1
H29   2.779   1.258   2.065   -78.6          -7.4           -18.2